Calculated geometry and vibrations (isolated molecules, Å, at the energy minimum):

**NS(=O)(=O)c1cncc(Oc2nc(C(F)(F)F)n[nH]2)c1, C8H6F3N5O3S**

26
NS(=O)(=O)c1cncc(Oc2nc(C(F)(F)F)n[nH]2)c1
H -1.03 -0.31 -0.54
S -2.95 -0.04 1.58
F 0.55 3.20 -2.40
C 0.47 -1.63 0.29
N -2.48 1.39 2.21
O -3.77 -0.68 2.56
H -2.54 2.15 1.55
H 1.76 -2.96 1.37
C 1.82 2.79 -2.34
N 2.29 -0.69 -2.63
H 2.65 -1.50 -3.09
C -0.70 -0.90 0.30
H -1.62 -1.80 3.44
C 1.89 1.30 -2.23
N 0.10 -2.45 2.51
C -1.45 -0.96 1.47
C -1.03 -1.74 2.54
O -3.39 0.19 0.25
N 1.30 0.64 -1.20
H -2.92 1.58 3.10
F 2.45 3.22 -3.43
C 1.59 -0.61 -1.49
O 1.29 -1.72 -0.82
N 2.50 0.55 -3.13
C 0.84 -2.38 1.40
F 2.38 3.37 -1.28

Vibrational wavenumbers, cm⁻¹: 15, 20, 25, 38, 47, 110, 119, 138, 175, 196, 240, 268, 286, 302, 326, 343, 391, 406, 424, 431, 451, 472, 491, 524, 527, 572, 581, 598, 606, 636, 704, 716, 731, 754, 778, 809, 891, 920, 940, 952, 978, 1000, 1041, 1084, 1086, 1123, 1130, 1181, 1198, 1200, 1222, 1242, 1253, 1258, 1330, 1340, 1421, 1439, 1461, 1475, 1519, 1580, 1588, 1607, 1625, 1636, 3189, 3204, 3235, 3547, 3667, 3675
Zero-point energy: 434 kJ/mol
Entropy at 298.15 K (vibrations below 60 cm^-1 counted as 60): 563.9 J/(mol K)
Rotational constants (GHz): 0.503, 0.174, 0.142

**COC(=O)N1CCC(O)CC1, C7H13NO3**

24
COC(=O)N1CCC(O)CC1
H -1.32 0.24 -1.44
H 0.44 -1.92 1.44
C 2.05 3.29 -0.19
H 2.46 3.64 -1.13
H -0.53 -3.30 -0.29
C -0.84 -0.21 1.22
H -0.56 0.20 2.18
C 0.66 1.57 0.55
N -0.05 0.47 0.20
C -0.59 -1.71 1.15
H -2.73 -2.61 -0.01
H -0.28 -1.81 -2.27
H 1.04 -1.66 -1.11
O 0.78 2.00 1.68
O -2.19 -2.12 -0.63
H 0.38 0.58 -1.83
H 2.85 3.02 0.50
H -1.90 0.00 1.05
C -0.83 -2.25 -0.25
H -1.24 -2.22 1.86
H 1.43 4.06 0.27
C -0.02 -1.47 -1.27
O 1.26 2.15 -0.52
C -0.28 0.03 -1.16

Vibrational wavenumbers, cm⁻¹: 13, 94, 124, 142, 154, 171, 248, 273, 304, 363, 370, 401, 439, 492, 543, 639, 694, 780, 809, 812, 843, 923, 956, 1000, 1017, 1036, 1058, 1097, 1125, 1164, 1183, 1190, 1202, 1223, 1254, 1276, 1301, 1321, 1370, 1375, 1394, 1399, 1421, 1440, 1460, 1472, 1485, 1495, 1500, 1503, 1513, 1520, 1764, 3016, 3026, 3034, 3036, 3054, 3065, 3084, 3106, 3148, 3151, 3168, 3171, 3842
Zero-point energy: 545 kJ/mol
Entropy at 298.15 K (vibrations below 60 cm^-1 counted as 60): 430.5 J/(mol K)
Rotational constants (GHz): 2.634, 0.643, 0.562

**CO/C(CCN)=N\CSC, C6H14N2OS**

24
CO/C(CCN)=N\CSC
N -0.95 2.04 -1.12
H 3.18 -1.02 -1.03
H 2.64 -2.69 -0.78
H -3.80 -1.64 0.79
H -1.36 1.55 -0.33
C -0.36 -0.87 1.94
H 0.98 0.45 -1.97
C 0.47 2.20 -0.85
H -1.40 2.94 -1.19
H -2.76 -0.30 0.28
H 0.89 2.89 -1.59
H 0.51 -1.45 2.25
C 2.31 -1.68 -0.99
N -0.04 0.15 0.97
H 1.79 -1.66 -1.95
H 0.68 2.61 0.15
H -3.21 -0.49 2.00
C 0.82 -0.12 0.07
H -0.80 -0.39 2.81
H 2.28 1.04 -0.94
C -2.96 -1.01 1.08
O 1.43 -1.33 0.07
S -1.54 -2.10 1.33
C 1.20 0.87 -0.98

Vibrational wavenumbers, cm⁻¹: 33, 47, 55, 96, 101, 159, 171, 197, 211, 228, 278, 312, 344, 382, 450, 536, 583, 651, 720, 758, 771, 884, 898, 914, 947, 977, 1022, 1059, 1082, 1121, 1137, 1168, 1178, 1208, 1249, 1263, 1273, 1302, 1355, 1362, 1409, 1436, 1459, 1473, 1484, 1490, 1493, 1504, 1513, 1514, 1647, 1721, 3014, 3035, 3043, 3048, 3054, 3079, 3084, 3112, 3124, 3132, 3145, 3162, 3500, 3588
Zero-point energy: 543 kJ/mol
Entropy at 298.15 K (vibrations below 60 cm^-1 counted as 60): 471.9 J/(mol K)
Rotational constants (GHz): 1.310, 0.810, 0.567

**FC(F)(F)CNc1cncnn1, C5H5F3N4**

17
FC(F)(F)CNc1cncnn1
C -1.05 2.05 1.06
H 3.35 -2.14 -1.46
N 1.18 -0.71 0.48
H -0.56 -1.19 -2.35
C 2.40 -1.72 -1.16
H -2.11 0.38 1.78
F 0.11 2.39 0.49
H -1.74 -0.01 -0.62
C 0.15 -0.69 -0.35
C -1.15 0.56 1.30
N -1.05 -0.20 0.09
F -1.17 2.73 2.20
N 1.41 -1.73 -2.07
N 2.33 -1.24 0.07
C 0.28 -1.21 -1.66
F -2.02 2.47 0.23
H -0.35 0.27 1.98

Vibrational wavenumbers, cm⁻¹: 39, 50, 58, 158, 208, 246, 324, 370, 394, 436, 496, 534, 538, 577, 632, 648, 681, 772, 843, 848, 908, 967, 973, 1046, 1083, 1144, 1168, 1186, 1214, 1239, 1296, 1330, 1340, 1418, 1428, 1446, 1475, 1540, 1589, 1631, 3092, 3152, 3164, 3222, 3635
Zero-point energy: 302 kJ/mol
Entropy at 298.15 K (vibrations below 60 cm^-1 counted as 60): 422.5 J/(mol K)
Rotational constants (GHz): 2.408, 0.504, 0.472

**FC(F)(F)O[C@H]1CC[C@H]1Oc1ccccc1, C11H11F3O2**

27
FC(F)(F)O[C@H]1CC[C@H]1Oc1ccccc1
C 0.71 -0.12 -2.42
C 0.67 1.78 -0.93
C 1.44 2.04 -3.20
H 1.35 3.63 -1.77
C 1.17 2.58 -1.96
C -0.38 0.09 1.02
O -1.35 -2.24 1.37
F -3.03 -1.14 0.41
H 1.79 0.48 1.41
C -2.67 -2.19 1.15
H 0.69 0.98 2.72
H 0.83 -1.45 3.45
H 1.41 0.26 -4.40
C 0.65 -1.21 2.40
H 1.18 -1.90 1.76
C 0.86 0.25 1.93
H 0.48 2.22 0.04
C -0.80 -1.07 1.95
H -1.08 0.93 0.93
O -0.06 -0.44 -0.24
H 1.83 2.67 -4.00
F -3.03 -3.29 0.51
C 0.44 0.43 -1.16
H 0.51 -1.17 -2.58
F -3.38 -2.12 2.28
C 1.20 0.69 -3.43
H -1.44 -0.71 2.75

Vibrational wavenumbers, cm⁻¹: 27, 39, 53, 70, 114, 133, 175, 192, 238, 326, 361, 393, 420, 435, 471, 518, 523, 580, 622, 623, 673, 686, 701, 704, 763, 773, 828, 834, 896, 900, 912, 942, 958, 979, 998, 1001, 1016, 1044, 1054, 1102, 1146, 1155, 1171, 1172, 1188, 1192, 1210, 1252, 1265, 1274, 1281, 1294, 1310, 1321, 1335, 1359, 1389, 1420, 1478, 1492, 1503, 1533, 1637, 1652, 3070, 3080, 3089, 3095, 3148, 3162, 3184, 3191, 3205, 3211, 3216
Zero-point energy: 543 kJ/mol
Entropy at 298.15 K (vibrations below 60 cm^-1 counted as 60): 491.2 J/(mol K)
Rotational constants (GHz): 1.051, 0.285, 0.250

**COCC(=O)c1cccc(C)c1, C10H12O2**

24
COCC(=O)c1cccc(C)c1
H -1.57 -0.35 -2.79
C -0.71 -1.71 1.28
C -0.90 -0.99 0.10
H -2.14 3.04 -1.88
H -3.08 2.56 -0.45
C -1.32 0.63 -2.38
H 2.19 0.38 -0.17
H -1.53 -2.29 1.68
C 1.38 -0.21 0.26
H 0.64 -2.23 2.86
O -2.37 1.01 -1.54
C -2.21 2.33 -1.05
H 3.43 0.02 1.96
H -1.31 2.42 -0.43
C 2.91 -0.92 2.13
H 2.80 -1.07 3.20
C 1.58 -0.92 1.43
C 0.16 -0.24 -0.41
H -1.19 1.34 -3.21
C 0.04 0.53 -1.68
C 0.51 -1.67 1.94
H -1.85 -1.00 -0.40
H 3.54 -1.72 1.74
O 1.01 1.06 -2.20

Vibrational wavenumbers, cm⁻¹: 24, 31, 53, 104, 138, 166, 182, 216, 246, 355, 381, 405, 432, 485, 517, 543, 560, 684, 707, 722, 801, 878, 922, 941, 964, 1000, 1007, 1017, 1030, 1067, 1090, 1123, 1152, 1186, 1193, 1220, 1228, 1295, 1317, 1330, 1346, 1376, 1419, 1463, 1478, 1492, 1497, 1504, 1504, 1512, 1525, 1633, 1652, 1736, 3004, 3028, 3041, 3065, 3093, 3108, 3131, 3148, 3173, 3189, 3197, 3223
Zero-point energy: 522 kJ/mol
Entropy at 298.15 K (vibrations below 60 cm^-1 counted as 60): 456.8 J/(mol K)
Rotational constants (GHz): 1.747, 0.583, 0.493